Geometry, computed (gas phase, Å, at the energy minimum)

**CN(C)c1cccnc1-c1ccccc1, C13H14N2**

Rotational constants (GHz): 0.994, 0.493, 0.363

29
C13H14N2
C -1.125 1.201 2.624
N -0.803 0.526 1.384
C -1.741 -0.561 1.126
C 0.554 0.182 1.205
C 1.468 0.201 2.257
C 2.786 -0.176 2.037
C 3.150 -0.589 0.768
N 2.303 -0.589 -0.262
C 1.043 -0.185 -0.073
C 0.217 -0.142 -1.308
C -0.641 0.924 -1.585
C -1.355 0.960 -2.777
C -1.231 -0.073 -3.701
C -0.374 -1.136 -3.433
C 0.352 -1.165 -2.249
H -0.473 2.061 2.763
H -1.046 0.550 3.507
H -2.153 1.553 2.562
H -1.714 -1.310 1.928
H -1.512 -1.048 0.184
H -2.748 -0.152 1.064
H 1.152 0.491 3.248
H 3.507 -0.166 2.842
H 4.160 -0.915 0.555
H -0.748 1.721 -0.864
H -2.007 1.796 -2.985
H -1.792 -0.046 -4.624
H -0.267 -1.939 -4.149
H 1.038 -1.974 -2.043

**CN(C)c1cccnc1O, C7H10N2O**

Rotational constants (GHz): 2.257, 1.178, 0.874

20
C7H10N2O
C 1.488 1.090 -1.088
N 1.097 -0.204 -0.527
C 1.026 -1.218 -1.566
C -0.083 -0.092 0.267
C -1.372 -0.344 -0.159
C -2.426 -0.168 0.740
C -2.132 0.260 2.021
N -0.886 0.488 2.464
C 0.097 0.303 1.609
O 1.349 0.505 2.062
H 0.769 1.437 -1.841
H 1.546 1.834 -0.296
H 2.467 0.996 -1.555
H 0.335 -0.950 -2.376
H 2.017 -1.342 -2.000
H 0.711 -2.164 -1.133
H -1.563 -0.669 -1.172
H -3.448 -0.352 0.445
H -2.921 0.420 2.743
H 1.929 0.169 1.361

**CN(C)c1cccnc1S, C7H10N2S**

Rotational constants (GHz): 1.464, 1.176, 0.716

20
C7H10N2S
C 0.226 -1.706 -1.384
N -0.538 -0.504 -1.061
C -1.954 -0.806 -0.968
C -0.006 0.211 0.038
C -0.550 0.202 1.315
C 0.054 0.946 2.325
C 1.192 1.670 2.020
N 1.724 1.717 0.792
C 1.128 1.022 -0.169
S 1.765 1.162 -1.808
H 1.286 -1.475 -1.442
H -0.098 -2.083 -2.353
H 0.074 -2.491 -0.632
H -2.290 -1.178 -1.934
H -2.510 0.098 -0.730
H -2.181 -1.573 -0.215
H -1.436 -0.382 1.524
H -0.349 0.953 3.326
H 1.701 2.254 2.775
H 2.761 1.965 -1.417

**CN(C)c1ncccc1Br, C7H9BrN2**

Rotational constants (GHz): 1.222, 0.876, 0.541

19
C7H9BrN2
C 1.779 -0.641 -1.265
N 0.716 0.339 -1.065
C 1.254 1.689 -1.041
C -0.190 0.047 -0.047
N -0.269 0.893 0.981
C -1.141 0.653 1.964
C -1.968 -0.454 2.000
C -1.926 -1.328 0.918
C -1.053 -1.068 -0.120
Br -1.157 -2.156 -1.660
H 1.393 -1.652 -1.209
H 2.564 -0.521 -0.509
H 2.217 -0.495 -2.250
H 1.931 1.854 -0.197
H 0.445 2.410 -0.974
H 1.799 1.843 -1.971
H -1.164 1.387 2.759
H -2.645 -0.618 2.824
H -2.585 -2.182 0.860

**CN(C)c1ncccc1Cl, C7H9ClN2**

Rotational constants (GHz): 1.405, 1.228, 0.699

19
C7H9ClN2
C -1.062 0.729 -1.889
N -1.182 0.085 -0.586
C -2.227 0.705 0.211
C 0.007 -0.171 0.089
N 0.176 0.379 1.292
C 1.293 0.127 1.981
C 2.321 -0.667 1.507
C 2.148 -1.277 0.269
C 0.983 -1.049 -0.435
Cl 0.716 -1.942 -1.893
H -0.235 0.315 -2.454
H -0.907 1.809 -1.776
H -1.979 0.566 -2.452
H -2.361 0.159 1.139
H -2.002 1.748 0.458
H -3.148 0.667 -0.368
H 1.359 0.596 2.954
H 3.214 -0.828 2.091
H 2.888 -1.951 -0.137

**CN(C)c1ncccc1O, C7H10N2O**

Rotational constants (GHz): 2.206, 1.211, 0.889

20
C7H10N2O
C 1.381 1.151 -1.264
N 1.283 0.109 -0.239
C 1.986 -1.098 -0.659
C -0.077 -0.126 0.114
N -0.782 -1.066 -0.493
C -2.057 -1.231 -0.115
C -2.659 -0.461 0.868
C -1.911 0.516 1.519
C -0.593 0.683 1.138
O 0.205 1.593 1.743
H 2.428 1.412 -1.408
H 0.840 2.038 -0.942
H 0.964 0.811 -2.219
H 3.039 -0.851 -0.789
H 1.591 -1.501 -1.594
H 1.893 -1.858 0.112
H -2.608 -2.009 -0.625
H -3.693 -0.631 1.132
H -2.324 1.123 2.312
H 1.096 1.398 1.410